## Enthalpies of isomers (computed, gas phase, 298.15 K, from a machine-learned potential, ±0.2 kcal/mol)

### C11H9F

| isomer | enthalpy above the lowest of these (kcal/mol) |
| --- | --- |
| C#Cc1cccc(/C=C/CF)c1 | 0.0 |
| C#Cc1cccc(/C=C\CF)c1 | 1.9 |

### C8H11BN2O2

| isomer | enthalpy above the lowest of these (kcal/mol) |
| --- | --- |
| Nc1ccc([C@H]2C[N@]2B(O)O)cc1 | 0.0 |
| Nc1ccc([C@H]2C[N@@]2B(O)O)cc1 | 0.3 |

### C4H9NOSSi

| isomer | enthalpy above the lowest of these (kcal/mol) |
| --- | --- |
| C[S@](=O)[C@H](C#N)C[SiH3] | 0.0 |
| C[S@](=O)[C@@H](C#N)C[SiH3] | 0.3 |